## Tautomers (computed, gas phase, 298.15 K, ±2 kJ/mol)

{"tautomer_a": "C=CC(C)CC=O", "tautomer_b": "C=CC(C)C=CO", "delta_h_a_to_b_kj_per_mol": 34.5, "delta_g_a_to_b_kj_per_mol": 37.6}
{"tautomer_a": "C=CCC(CC=C)CC=O", "tautomer_b": "C=CCC(C=CO)CC=C", "delta_h_a_to_b_kj_per_mol": 36.9, "delta_g_a_to_b_kj_per_mol": 34.7}
{"tautomer_a": "C=CCC(CC=O)B(O)O", "tautomer_b": "C=CCC(C=CO)B(O)O", "delta_h_a_to_b_kj_per_mol": 37.4, "delta_g_a_to_b_kj_per_mol": 36.6}
{"tautomer_a": "C=CCC(CC=O)CC(C)=O", "tautomer_b": "C=CCC(C=C(C)O)CC=O", "delta_h_a_to_b_kj_per_mol": 30.1, "delta_g_a_to_b_kj_per_mol": 34.0}
{"tautomer_a": "C=CCC(CC=O)CC(C)=O", "tautomer_b": "C=CCC(C=CO)CC(C)=O", "delta_h_a_to_b_kj_per_mol": 35.7, "delta_g_a_to_b_kj_per_mol": 36.3}
{"tautomer_a": "C=CCC(CC=O)CC(C)=O", "tautomer_b": "C=CCC(C=CO)C=C(C)O", "delta_h_a_to_b_kj_per_mol": 79.2, "delta_g_a_to_b_kj_per_mol": 81.0}
{"tautomer_a": "C=CCC(CC=O)CC(C)=O", "tautomer_b": "C=CCC(C=CO)CC(=C)O", "delta_h_a_to_b_kj_per_mol": 85.7, "delta_g_a_to_b_kj_per_mol": 88.1}
{"tautomer_a": "C=CCC(CC=O)COC", "tautomer_b": "C=CCC(C=CO)COC", "delta_h_a_to_b_kj_per_mol": 25.5, "delta_g_a_to_b_kj_per_mol": 27.2}
{"tautomer_a": "C=CCC(CC=O)c1ccc(F)cc1", "tautomer_b": "C=CCC(C=CO)c1ccc(F)cc1", "delta_h_a_to_b_kj_per_mol": 38.1, "delta_g_a_to_b_kj_per_mol": 37.8}